Computed conformers (isolated molecules, atoms numbered as in the SMILES, hydrogens last, ±0.1 kcal/mol)

**C=CC/C=C/C(=O)CO**

conformer	shape	relative energy (kcal/mol)
1	C1-C2-C3-C4 -117°; C2-C3-C4-C5 10°; C4-C5-C6-O7 1°; C5-C6-C8-O9 -180°; C6-C8-O9-H19 -1°; hydrogen bond O9-H···O7 2.01 Å	0.00
2	C1-C2-C3-C4 -116°; C2-C3-C4-C5 -117°; C4-C5-C6-O7 180°; C5-C6-C8-O9 179°; C6-C8-O9-H19 0°; hydrogen bond O9-H···O7 1.99 Å	0.22
3	C1-C2-C3-C4 -116°; C2-C3-C4-C5 9°; C4-C5-C6-O7 179°; C5-C6-C8-O9 -180°; C6-C8-O9-H19 0°; hydrogen bond O9-H···O7 1.98 Å	0.31
4	C1-C2-C3-C4 -116°; C2-C3-C4-C5 -117°; C4-C5-C6-O7 1°; C5-C6-C8-O9 -180°; C6-C8-O9-H19 0°; hydrogen bond O9-H···O7 2.01 Å	0.31
5	C1-C2-C3-C4 10°; C2-C3-C4-C5 -118°; C4-C5-C6-O7 -180°; C5-C6-C8-O9 180°; C6-C8-O9-H19 1°; hydrogen bond O9-H···O7 1.98 Å	0.39

**CO[C@]1(F)[C@H]2CCC[C@H]2N[C@]1(S)/C=N\O**

conformer	shape	relative energy (kcal/mol)
1	C1-O2-C3-F4 66°; N10-C11-S12-H28 59°; N10-C11-C13-N14 43°; C13-N14-O15-H30 178°; hydrogen bond N10-H···O15 2.12 Å	0.00
2	C1-O2-C3-F4 69°; N10-C11-S12-H28 159°; N10-C11-C13-N14 29°; C13-N14-O15-H30 -7°; hydrogen bond O15-H···N10 1.79 Å	0.52
3	C1-O2-C3-F4 66°; N10-C11-S12-H28 -164°; N10-C11-C13-N14 42°; C13-N14-O15-H30 178°; hydrogen bond N10-H···O15 2.08 Å	1.16

**CO[C@]1(F)[C@H]2CCC[C@H]2N[C@@]1(S)/C=N\O**

conformer	shape	relative energy (kcal/mol)
1	C1-O2-C3-F4 65°; N10-C11-S12-H28 -160°; N10-C11-C13-N14 -50°; C13-N14-O15-H30 -177°; hydrogen bond N10-H···O15 2.19 Å	0.00
2	C1-O2-C3-F4 -56°; N10-C11-S12-H28 66°; N10-C11-C13-N14 -56°; C13-N14-O15-H30 -180°; hydrogen bond N10-H···O15 2.22 Å	1.50
3	C1-O2-C3-F4 69°; N10-C11-S12-H28 -161°; N10-C11-C13-N14 -51°; C13-N14-O15-H30 -177°; hydrogen bond N10-H···O15 2.20 Å	1.81
4	C1-O2-C3-F4 71°; N10-C11-S12-H28 46°; N10-C11-C13-N14 -24°; C13-N14-O15-H30 -180°	4.33
5	C1-O2-C3-F4 69°; N10-C11-S12-H28 44°; N10-C11-C13-N14 14°; C13-N14-O15-H30 180°; hydrogen bond N10-H···O15 2.00 Å	4.47

**CO[C@]1(F)[C@H]2CCC[C@@H]2N[C@]1(S)/C=N/O**

conformer	shape	relative energy (kcal/mol)
1	C1-O2-C3-F4 68°; N10-C11-S12-H28 -62°; N10-C11-C13-N14 -4°; C13-N14-O15-H30 -179°; hydrogen bond N10-H···N14 2.15 Å	0.00
2	C1-O2-C3-F4 -54°; N10-C11-S12-H28 -88°; N10-C11-C13-N14 117°; C13-N14-O15-H30 -180°	0.08
3	C1-O2-C3-F4 68°; N10-C11-S12-H28 -74°; N10-C11-C13-N14 17°; C13-N14-O15-H30 178°	0.63
4	C1-O2-C3-F4 67°; N10-C11-S12-H28 58°; N10-C11-C13-N14 -7°; C13-N14-O15-H30 -178°; hydrogen bond N10-H···N14 2.14 Å	1.15

**N#CCNCC(=O)O**

conformer	shape	relative energy (kcal/mol)
1	C2-C3-N4-C5 -58°; C3-N4-C5-C6 163°; N4-C5-C6-O7 -19°; C5-C6-O8-H14 177°	0.00
2	C2-C3-N4-C5 68°; C3-N4-C5-C6 68°; N4-C5-C6-O7 8°; C5-C6-O8-H14 -178°	0.09
3	C2-C3-N4-C5 50°; C3-N4-C5-C6 -89°; N4-C5-C6-O7 -19°; C5-C6-O8-H14 178°	0.70
4	C2-C3-N4-C5 179°; C3-N4-C5-C6 68°; N4-C5-C6-O7 9°; C5-C6-O8-H14 -178°	0.92
5	C2-C3-N4-C5 -67°; C3-N4-C5-C6 -160°; N4-C5-C6-O7 21°; C5-C6-O8-H14 -177°	1.48

**N#C[C@H](CBr)[C@@H]1CO1**

conformer	shape	relative energy (kcal/mol)
1	C2-C3-C4-Br5 -61°; C2-C3-C6-C7 -95°	0.00
2	C2-C3-C4-Br5 65°; C2-C3-C6-C7 -96°	0.14
3	C2-C3-C4-Br5 172°; C2-C3-C6-C7 24°	0.59
4	C2-C3-C4-Br5 177°; C2-C3-C6-C7 -76°	1.43
5	C2-C3-C4-Br5 155°; C2-C3-C6-C7 142°	1.51